One bond to hydrogen stretched or pressed, computed positions (Å) and forces (eV/Å, ±0.009). Atoms in the order of the SMILES, hydrogens last

| molecule | bond | relaxed length (Å) | length (Å) | force on H, away from its neighbour (eV/Å) | energy above the relaxed shape (eV) |
| --- | --- | --- | --- | --- | --- |
| C(=C/c1cccs1)/CC1CC1 | C2–H13 | 1.08 | 0.99 | 3.89 | 0.16 |
| N#C[C@](N)(C[C@@H]1CO1)c1ccc(F)cc1 | N4–H16 | 1.01 | 0.93 | 4.66 | 0.17 |
| O=C(Cc1ccco1)[C@H](O)OC(F)(F)F | C3–H17 | 1.09 | 0.96 | 6.42 | 0.37 |
| CC(=O)/C=C\C=C/Cl | C1–H10 | 1.08 | 0.99 | 3.84 | 0.15 |

**C(=C/c1cccs1)/CC1CC1**

| atom | x (Å) | y (Å) | z (Å) | Fx (eV/Å) | Fy (eV/Å) | Fz (eV/Å) |
| --- | --- | --- | --- | --- | --- | --- |
| C1 | -1.44 | -0.33 | 0.93 | 0.12 | -0.05 | -0.02 |
| C2 | -1.14 | 0.98 | 0.95 | 2.80 | -2.40 | -0.49 |
| C3 | 0.19 | 1.58 | 0.83 | 0.05 | -0.09 | -0.02 |
| C4 | 1.35 | 1.13 | 0.24 | 0.00 | 0.04 | 0.02 |
| C5 | 2.42 | 2.06 | 0.34 | -0.01 | 0.01 | 0.01 |
| C6 | 2.06 | 3.20 | 1.00 | 0.00 | -0.03 | -0.01 |
| S7 | 0.43 | 3.16 | 1.50 | 0.00 | 0.01 | 0.00 |
| C8 | -0.48 | -1.47 | 0.81 | -0.02 | -0.01 | 0.00 |
| C9 | -0.31 | -2.01 | -0.60 | 0.01 | -0.01 | 0.03 |
| C10 | -1.48 | -2.12 | -1.53 | 0.00 | 0.00 | -0.02 |
| C11 | -0.40 | -1.11 | -1.81 | 0.01 | 0.01 | -0.02 |
| H12 | -2.49 | -0.58 | 1.03 | -0.02 | 0.01 | 0.00 |
| H13 | -1.88 | 1.62 | 1.08 | -2.93 | 2.51 | 0.52 |
| H14 | 1.42 | 0.19 | -0.28 | 0.00 | -0.02 | -0.01 |
| H15 | 3.40 | 1.89 | -0.06 | 0.00 | 0.00 | 0.00 |
| H16 | 2.68 | 4.06 | 1.22 | 0.01 | 0.02 | 0.01 |
| H17 | 0.50 | -1.16 | 1.19 | -0.01 | 0.00 | -0.01 |
| H18 | -0.82 | -2.28 | 1.45 | 0.01 | 0.00 | -0.01 |
| H19 | 0.41 | -2.81 | -0.67 | -0.01 | 0.00 | 0.00 |
| H20 | -1.55 | -2.98 | -2.17 | 0.00 | 0.00 | 0.01 |
| H21 | -2.43 | -1.73 | -1.19 | -0.01 | 0.00 | 0.01 |
| H22 | -0.64 | -0.07 | -1.64 | 0.00 | -0.01 | 0.00 |
| H23 | 0.27 | -1.30 | -2.63 | 0.00 | 0.00 | 0.00 |

**N#C[C@](N)(C[C@@H]1CO1)c1ccc(F)cc1**

| atom | x (Å) | y (Å) | z (Å) | Fx (eV/Å) | Fy (eV/Å) | Fz (eV/Å) |
| --- | --- | --- | --- | --- | --- | --- |
| N1 | 2.58 | 1.31 | 1.39 | -0.04 | -0.03 | -0.02 |
| C2 | 1.76 | 0.66 | 0.89 | 0.05 | 0.02 | 0.02 |
| C3 | 0.74 | -0.18 | 0.21 | -0.10 | -0.03 | 0.04 |
| N4 | 1.16 | -1.57 | 0.12 | -3.34 | 0.56 | 2.97 |
| C5 | 0.56 | 0.36 | -1.23 | 0.02 | -0.01 | -0.01 |
| C6 | 1.84 | 0.49 | -1.99 | -0.01 | -0.02 | -0.03 |
| C7 | 1.92 | 0.14 | -3.41 | 0.02 | 0.01 | 0.03 |
| O8 | 2.46 | -0.74 | -2.42 | -0.02 | -0.01 | 0.03 |
| C9 | -0.58 | -0.08 | 0.95 | 0.02 | 0.01 | 0.00 |
| C10 | -1.53 | -1.08 | 0.79 | -0.01 | 0.00 | 0.00 |
| C11 | -2.78 | -0.98 | 1.39 | 0.02 | -0.03 | -0.03 |
| C12 | -3.06 | 0.13 | 2.16 | -0.01 | 0.03 | 0.02 |
| F13 | -4.26 | 0.23 | 2.75 | 0.00 | 0.00 | 0.00 |
| C14 | -2.14 | 1.15 | 2.34 | -0.01 | -0.01 | 0.00 |
| C15 | -0.89 | 1.03 | 1.73 | 0.01 | 0.02 | 0.00 |
| H16 | 1.87 | -1.67 | -0.48 | 3.49 | -0.52 | -3.04 |
| H17 | 1.45 | -1.92 | 1.03 | -0.08 | -0.01 | 0.02 |
| H18 | 0.08 | 1.34 | -1.17 | 0.00 | 0.00 | 0.00 |
| H19 | -0.12 | -0.32 | -1.74 | 0.00 | 0.00 | 0.00 |
| H20 | 2.56 | 1.21 | -1.61 | 0.01 | 0.02 | 0.01 |
| H21 | 2.66 | 0.62 | -4.04 | 0.00 | 0.01 | -0.01 |
| H22 | 1.03 | -0.23 | -3.91 | -0.02 | -0.01 | -0.01 |
| H23 | -1.28 | -1.95 | 0.19 | -0.01 | 0.00 | 0.00 |
| H24 | -3.53 | -1.76 | 1.28 | 0.01 | 0.00 | 0.00 |
| H25 | -2.39 | 2.00 | 2.96 | 0.00 | 0.00 | 0.00 |
| H26 | -0.16 | 1.82 | 1.88 | 0.00 | 0.00 | 0.00 |

**O=C(Cc1ccco1)[C@H](O)OC(F)(F)F**

| atom | x (Å) | y (Å) | z (Å) | Fx (eV/Å) | Fy (eV/Å) | Fz (eV/Å) |
| --- | --- | --- | --- | --- | --- | --- |
| O1 | -2.42 | 0.39 | 1.83 | 0.00 | -0.02 | 0.00 |
| C2 | -1.39 | 0.21 | 1.23 | -0.08 | 0.08 | -0.05 |
| C3 | -0.09 | 0.89 | 1.58 | -3.32 | 4.00 | -3.16 |
| C4 | 0.68 | 1.30 | 0.38 | -0.11 | 0.08 | -0.05 |
| C5 | 1.88 | 0.93 | -0.15 | 0.00 | 0.01 | 0.01 |
| C6 | 2.02 | 1.67 | -1.37 | 0.00 | 0.00 | 0.00 |
| C7 | 0.91 | 2.43 | -1.48 | -0.01 | -0.01 | 0.01 |
| O8 | 0.07 | 2.22 | -0.43 | 0.03 | 0.00 | -0.03 |
| C9 | -1.39 | -0.82 | 0.08 | -0.01 | -0.03 | -0.03 |
| O10 | -2.65 | -1.29 | -0.15 | -0.01 | 0.00 | 0.02 |
| O11 | -0.49 | -1.84 | 0.58 | 0.02 | 0.02 | 0.01 |
| C12 | 0.05 | -2.66 | -0.34 | -0.01 | 0.02 | -0.01 |
| F13 | 0.89 | -3.47 | 0.29 | 0.01 | 0.00 | 0.00 |
| F14 | -0.85 | -3.39 | -0.97 | 0.00 | 0.00 | 0.00 |
| F15 | 0.74 | -1.99 | -1.27 | 0.00 | -0.01 | 0.01 |
| H16 | -0.32 | 1.73 | 2.23 | -0.04 | 0.05 | -0.06 |
| H17 | 0.44 | 0.26 | 2.08 | 3.54 | -4.20 | 3.33 |
| H18 | 2.56 | 0.22 | 0.27 | 0.01 | -0.01 | 0.00 |
| H19 | 2.85 | 1.64 | -2.05 | 0.00 | 0.00 | 0.00 |
| H20 | 0.56 | 3.13 | -2.22 | 0.00 | 0.00 | 0.00 |
| H21 | -0.97 | -0.41 | -0.83 | 0.00 | 0.01 | 0.01 |
| H22 | -3.17 | -1.07 | 0.63 | 0.01 | 0.00 | -0.01 |

**CC(=O)/C=C\C=C/Cl**

| atom | x (Å) | y (Å) | z (Å) | Fx (eV/Å) | Fy (eV/Å) | Fz (eV/Å) |
| --- | --- | --- | --- | --- | --- | --- |
| C1 | -2.65 | -0.89 | 0.44 | 2.93 | -2.11 | 0.22 |
| C2 | -1.42 | -0.09 | 0.12 | 0.10 | -0.10 | 0.01 |
| O3 | -1.49 | 1.09 | -0.18 | -0.04 | 0.00 | 0.01 |
| C4 | -0.14 | -0.83 | 0.19 | -0.03 | 0.01 | -0.01 |
| C5 | 1.10 | -0.34 | -0.03 | 0.02 | 0.00 | 0.01 |
| C6 | 1.43 | 1.03 | -0.36 | 0.00 | -0.01 | 0.00 |
| C7 | 2.67 | 1.48 | -0.56 | 0.00 | 0.03 | 0.00 |
| Cl8 | 4.09 | 0.50 | -0.44 | 0.00 | -0.01 | 0.00 |
| H9 | -2.57 | -1.31 | 1.45 | 0.05 | -0.03 | 0.00 |
| H10 | -3.46 | -0.32 | 0.37 | -3.12 | 2.23 | -0.25 |
| H11 | -2.73 | -1.73 | -0.25 | 0.06 | -0.02 | 0.02 |
| H12 | -0.22 | -1.88 | 0.44 | 0.00 | 0.01 | 0.00 |
| H13 | 1.93 | -1.02 | 0.06 | 0.01 | 0.00 | 0.00 |
| H14 | 0.62 | 1.75 | -0.46 | 0.01 | 0.00 | 0.00 |
| H15 | 2.89 | 2.51 | -0.80 | 0.00 | -0.01 | 0.00 |